Bonds broken and formed (calculated, isolated molecules, 298.15 K, bond dissociation enthalpies in kcal/mol, ±0.4 kcal/mol)

C#CCC(F)Cl + F (hydrogen fluoride) → C#CF (fluoroacetylene) + CC(F)Cl
Broken: C-C in C#CCC(F)Cl 124.3, F-H in F (hydrogen fluoride) 136.3
Formed: C-F in C#CF (fluoroacetylene) 129.6, C-H in CC(F)Cl 103.1
ΔH = 260.6 - 232.7 = 27.9 kcal/mol